Conformers of C#CC[C@H](C[Si](C)(C)C)N=O (computed, gas phase, atoms numbered as in the SMILES, hydrogens last, ±0.4 kJ/mol):

{"conformer": "1", "shape": "C2-C3-C4-C5 -66°; C3-C4-C5-Si6 169°; C4-C5-Si6-C7 -56°; C3-C4-N10-O11 -122°", "delta_e_kj_per_mol": 0.00}
{"conformer": "2", "shape": "C2-C3-C4-C5 -177°; C3-C4-C5-Si6 179°; C4-C5-Si6-C7 -45°; C3-C4-N10-O11 -125°", "delta_e_kj_per_mol": 1.00}
{"conformer": "3", "shape": "C2-C3-C4-C5 -174°; C3-C4-C5-Si6 86°; C4-C5-Si6-C7 -56°; C3-C4-N10-O11 -130°", "delta_e_kj_per_mol": 1.07}
{"conformer": "4", "shape": "C2-C3-C4-C5 -60°; C3-C4-C5-Si6 -54°; C4-C5-Si6-C7 78°; C3-C4-N10-O11 0°", "delta_e_kj_per_mol": 1.74}
{"conformer": "5", "shape": "C2-C3-C4-C5 -169°; C3-C4-C5-Si6 86°; C4-C5-Si6-C7 -174°; C3-C4-N10-O11 13°", "delta_e_kj_per_mol": 2.67}